Bond dissociation enthalpy by substituent (calculated, isolated molecules, 298.15 K, ±2 kJ/mol)

substituent: molecule; product; bond dissociation enthalpy (kJ/mol)
mercapto: Sc1cccc(NCCl)c1; Sc1cccc([N]CCl)c1 + [H]; 386
chloro: ClCNc1cccc(Cl)c1; ClC[N]c1cccc(Cl)c1 + [H]; 388
dimethylamino: CN(C)c1cccc(NCCl)c1; CN(C)c1cccc([N]CCl)c1 + [H]; 383
bromo: ClCNc1cccc(Br)c1; ClC[N]c1cccc(Br)c1 + [H]; 388
nitro: O=[N+]([O-])c1cccc(NCCl)c1; O=[N+]([O-])c1cccc([N]CCl)c1 + [H]; 393
phenyl: ClCNc1cccc(-c2ccccc2)c1; ClC[N]c1cccc(-c2ccccc2)c1 + [H]; 386
methylsulfonyl: CS(=O)(=O)c1cccc(NCCl)c1; CS(=O)(=O)c1cccc([N]CCl)c1 + [H]; 392
acetyl: CC(=O)c1cccc(NCCl)c1; CC(=O)c1cccc([N]CCl)c1 + [H]; 388
acetamido: CC(=O)Nc1cccc(NCCl)c1; CC(=O)Nc1cccc([N]CCl)c1 + [H]; 389
hydroxymethyl: OCc1cccc(NCCl)c1; OCc1cccc([N]CCl)c1 + [H]; 386
acetoxy: CC(=O)Oc1cccc(NCCl)c1; CC(=O)Oc1cccc([N]CCl)c1 + [H]; 387
vinyl: C=Cc1cccc(NCCl)c1; C=Cc1cccc([N]CCl)c1 + [H]; 386
ethynyl: C#Cc1cccc(NCCl)c1; C#Cc1cccc([N]CCl)c1 + [H]; 388
tert-butyl: CC(C)(C)c1cccc(NCCl)c1; CC(C)(C)c1cccc([N]CCl)c1 + [H]; 385
carboxy: O=C(O)c1cccc(NCCl)c1; O=C(O)c1cccc([N]CCl)c1 + [H]; 391
methylthio: CSc1cccc(NCCl)c1; CSc1cccc([N]CCl)c1 + [H]; 388
methoxycarbonyl: COC(=O)c1cccc(NCCl)c1; COC(=O)c1cccc([N]CCl)c1 + [H]; 389
cyano: N#Cc1cccc(NCCl)c1; N#Cc1cccc([N]CCl)c1 + [H]; 392
amino: Nc1cccc(NCCl)c1; Nc1cccc([N]CCl)c1 + [H]; 384
trifluoromethyl: FC(F)(F)c1cccc(NCCl)c1; FC(F)(F)c1cccc([N]CCl)c1 + [H]; 390

2-oxopropyl: CC#CCOC(=O)OCCC(C)=O; CC#CCOC([O])=O + [CH2]CC(C)=O; 374
H: CC#CCOC(=O)OC; CC#CCOC([O])=O + [CH3]; 368
propargyl: C#CCCOC(=O)OCC#CC; C#CC[CH2] + CC#CCOC([O])=O; 379
formyl: CC#CCOC(=O)OCC=O; CC#CCOC([O])=O + [CH2]C=O; 336
methyl: CC#CCOC(=O)OCC; CC#CCOC([O])=O + [CH2]C; 377
ethyl: CC#CCOC(=O)OCCC; CC#CCOC([O])=O + [CH2]CC; 378
phenyl: CC#CCOC(=O)OCc1ccccc1; CC#CCOC([O])=O + [CH2]c1ccccc1; 322

acetoxy: CC(=O)ONC(=O)NC1CC1; CC(=O)ON[C]=O + [NH]C1CC1; 378
H: NC(=O)NC1CC1; N[C]=O + [NH]C1CC1; 375
isopropyl: CC(C)NC(=O)NC1CC1; CC(C)N[C]=O + [NH]C1CC1; 374
ethyl: CCNC(=O)NC1CC1; CCN[C]=O + [NH]C1CC1; 375
silyl: O=C(N[SiH3])NC1CC1; O=[C]N[SiH3] + [NH]C1CC1; 383
2-furyl: O=C(Nc1ccco1)NC1CC1; O=[C]Nc1ccco1 + [NH]C1CC1; 381